# Conformers (computed, isolated molecules, atoms numbered as in the SMILES, hydrogens last, machine-learned potential, ±0.1 kcal/mol)

## CC(=O)c1cccc(/C=C/c2ccc(C)cc2)c1

| conformer | shape | energy above the lowest (kcal/mol) |
| --- | --- | --- |
| 1 | C1-C2-C4-C5 0°; C7-C8-C9-C10 180°; C9-C10-C11-C12 2° | 0.00 |
| 2 | C1-C2-C4-C5 -1°; C7-C8-C9-C10 0°; C9-C10-C11-C12 180° | 0.03 |
| 3 | C1-C2-C4-C5 -177°; C7-C8-C9-C10 -164°; C9-C10-C11-C12 8° | 0.17 |
| 4 | C1-C2-C4-C5 -179°; C7-C8-C9-C10 -3°; C9-C10-C11-C12 -1° | 0.17 |

## CC(=O)c1cccc(/C=C\c2ccc(C)cc2)c1

| conformer | shape | energy above the lowest (kcal/mol) |
| --- | --- | --- |
| 1 | C1-C2-C4-C5 178°; C7-C8-C9-C10 -146°; C9-C10-C11-C12 -135° | 0.00 |
| 2 | C1-C2-C4-C5 -177°; C7-C8-C9-C10 147°; C9-C10-C11-C12 -46° | 0.00 |
| 3 | C1-C2-C4-C5 1°; C7-C8-C9-C10 -40°; C9-C10-C11-C12 142° | 1.02 |
| 4 | C1-C2-C4-C5 179°; C7-C8-C9-C10 40°; C9-C10-C11-C12 41° | 1.09 |

## FC(F)(F)O/C=C/C=C/C=C/CCl

| conformer | shape | energy above the lowest (kcal/mol) |
| --- | --- | --- |
| 1 | F1-C2-O5-C6 180°; C2-O5-C6-C7 -179°; C6-C7-C8-C9 180°; C8-C9-C10-C11 179°; C10-C11-C12-Cl13 -118° | 0.00 |
| 2 | F1-C2-O5-C6 -180°; C2-O5-C6-C7 -179°; C6-C7-C8-C9 -180°; C8-C9-C10-C11 180°; C10-C11-C12-Cl13 0° | 0.70 |
| 3 | F1-C2-O5-C6 60°; C2-O5-C6-C7 1°; C6-C7-C8-C9 -180°; C8-C9-C10-C11 -179°; C10-C11-C12-Cl13 117° | 1.25 |
| 4 | F1-C2-O5-C6 -61°; C2-O5-C6-C7 -171°; C6-C7-C8-C9 33°; C8-C9-C10-C11 180°; C10-C11-C12-Cl13 116° | 2.94 |
| 5 | F1-C2-O5-C6 62°; C2-O5-C6-C7 171°; C6-C7-C8-C9 -32°; C8-C9-C10-C11 -179°; C10-C11-C12-Cl13 117° | 2.96 |

## FC(F)(F)O/C=C/C=C/C=C\CCl

| conformer | shape | energy above the lowest (kcal/mol) |
| --- | --- | --- |
| 1 | F1-C2-O5-C6 179°; C2-O5-C6-C7 -180°; C6-C7-C8-C9 -180°; C8-C9-C10-C11 -179°; C10-C11-C12-Cl13 -115° | 0.00 |
| 2 | F1-C2-O5-C6 -61°; C2-O5-C6-C7 1°; C6-C7-C8-C9 180°; C8-C9-C10-C11 178°; C10-C11-C12-Cl13 114° | 1.23 |
| 3 | F1-C2-O5-C6 62°; C2-O5-C6-C7 -173°; C6-C7-C8-C9 -179°; C8-C9-C10-C11 39°; C10-C11-C12-Cl13 -101° | 1.87 |
| 4 | F1-C2-O5-C6 59°; C2-O5-C6-C7 -174°; C6-C7-C8-C9 33°; C8-C9-C10-C11 179°; C10-C11-C12-Cl13 -112° | 2.91 |
| 5 | F1-C2-O5-C6 59°; C2-O5-C6-C7 -170°; C6-C7-C8-C9 33°; C8-C9-C10-C11 178°; C10-C11-C12-Cl13 113° | 2.99 |

## FC(F)(F)O/C=C/C=C\C=C\CCl

| conformer | shape | energy above the lowest (kcal/mol) |
| --- | --- | --- |
| 1 | F1-C2-O5-C6 60°; C2-O5-C6-C7 180°; C6-C7-C8-C9 180°; C8-C9-C10-C11 -178°; C10-C11-C12-Cl13 118° | 0.00 |
| 2 | F1-C2-O5-C6 180°; C2-O5-C6-C7 -180°; C6-C7-C8-C9 -180°; C8-C9-C10-C11 180°; C10-C11-C12-Cl13 0° | 0.55 |
| 3 | F1-C2-O5-C6 60°; C2-O5-C6-C7 0°; C6-C7-C8-C9 180°; C8-C9-C10-C11 -179°; C10-C11-C12-Cl13 118° | 1.17 |
| 4 | F1-C2-O5-C6 179°; C2-O5-C6-C7 -177°; C6-C7-C8-C9 -42°; C8-C9-C10-C11 173°; C10-C11-C12-Cl13 116° | 2.75 |
| 5 | F1-C2-O5-C6 59°; C2-O5-C6-C7 -179°; C6-C7-C8-C9 -42°; C8-C9-C10-C11 174°; C10-C11-C12-Cl13 -116° | 2.81 |

## COCOC(=O)OCc1cccs1

| conformer | shape | energy above the lowest (kcal/mol) |
| --- | --- | --- |
| 1 | C1-O2-C3-O4 67°; O2-C3-O4-C5 84°; C3-O4-C5-O6 8°; O4-C5-O7-C8 177°; C5-O7-C8-C9 -81° | 0.00 |
| 2 | C1-O2-C3-O4 -73°; O2-C3-O4-C5 102°; C3-O4-C5-O6 2°; O4-C5-O7-C8 -176°; C5-O7-C8-C9 82° | 0.33 |
| 3 | C1-O2-C3-O4 -70°; O2-C3-O4-C5 179°; C3-O4-C5-O6 1°; O4-C5-O7-C8 176°; C5-O7-C8-C9 -81° | 0.77 |
| 4 | C1-O2-C3-O4 -69°; O2-C3-O4-C5 -176°; C3-O4-C5-O6 1°; O4-C5-O7-C8 -175°; C5-O7-C8-C9 81° | 0.87 |
| 5 | C1-O2-C3-O4 68°; O2-C3-O4-C5 84°; C3-O4-C5-O6 9°; O4-C5-O7-C8 -179°; C5-O7-C8-C9 -175° | 1.04 |